# Isomers of C10H16ClNO (computed, isolated molecules, 298.15 K, ±2 kJ/mol)

isomer: relative enthalpy (kJ/mol)
COc1cc(Cl)n(CC(C)(C)C)c1: 16
C=C[C@H](CCl)C[C@@H](C=C)NC(C)=O: 0